Distorted molecules: computed positions (Å) and forces (eV/Å, ±0.009); atoms in the order of the SMILES, hydrogens last

N#CC[C@@H]1CC[C@@H]1CN:

Energy above the relaxed shape: 3.981 eV

atom x y z Fx Fy Fz
N1 2.943 -0.013 -2.031 3.159 -2.461 -2.404
C2 2.176 0.544 -1.432 -4.393 4.297 3.558
C3 1.002 1.395 -0.694 5.644 1.008 -2.180
C4 -0.104 0.607 -0.961 -7.170 -3.033 -1.546
C5 -1.490 1.023 -0.080 5.825 2.443 1.655
C6 -1.787 -0.353 0.130 -1.001 -4.824 0.495
C7 -0.232 -0.884 -0.393 -6.538 4.710 -1.057
C8 0.514 -1.329 0.649 7.938 1.433 3.795
N9 0.689 -0.313 1.845 -2.092 -2.289 1.255
H10 1.230 1.292 0.405 -0.031 1.237 -1.085
H11 0.959 2.392 -1.366 0.328 -1.815 2.404
H12 -0.417 0.448 -2.080 0.780 0.876 1.866
H13 -2.220 1.589 -0.538 -1.286 1.559 -0.899
H14 -0.985 1.582 0.921 -1.721 -1.339 -2.574
H15 -2.035 -0.669 1.192 0.167 0.266 -1.160
H16 -2.681 -0.735 -0.525 1.840 0.492 1.004
H17 -0.457 -1.602 -1.092 0.228 -1.548 -1.891
H18 1.653 -1.346 0.261 -2.147 -0.590 0.820
H19 0.282 -2.245 1.070 -0.617 -1.990 0.327
H20 1.406 -0.776 2.536 -2.007 1.018 -1.645
H21 -0.324 -0.421 2.318 3.093 0.550 -0.736

c1c([C@@H]2CO2)noc1C1CCC1:

Energy above the relaxed shape: 0.293 eV

atom x y z Fx Fy Fz
C1 1.070 0.216 -0.504 1.399 0.416 -1.272
C2 1.986 -0.359 0.374 0.068 -0.760 2.585
C3 3.447 -0.292 0.424 1.390 0.163 -0.681
C4 4.163 0.947 0.014 -0.245 -0.648 0.035
O5 4.073 -0.141 -0.894 -0.262 -0.293 0.489
N6 1.354 -0.943 1.403 1.633 0.093 -0.974
O7 0.037 -0.821 1.146 -1.034 0.871 -1.062
C8 -0.115 -0.097 -0.028 -2.615 -0.908 1.441
C9 -1.518 0.130 -0.476 0.062 -0.401 0.344
C10 -2.537 0.765 0.513 0.081 -1.723 0.261
C11 -3.613 -0.202 -0.073 0.005 0.613 -0.228
C12 -2.484 -1.116 -0.561 0.189 0.945 -1.699
H13 1.297 0.717 -1.412 0.047 0.307 -0.428
H14 3.989 -0.996 1.091 -0.680 0.557 -0.509
H15 3.588 1.808 -0.273 -0.193 0.276 0.028
H16 5.160 1.136 0.379 0.078 0.033 0.204
H17 -1.505 0.695 -1.410 -0.003 -0.199 0.027
H18 -2.290 0.459 1.533 0.014 0.074 -0.106
H19 -2.678 1.811 0.485 -0.242 1.099 -0.155
H20 -4.102 0.282 -0.937 0.043 -0.295 0.418
H21 -4.353 -0.637 0.592 -0.048 0.151 0.027
H22 -2.215 -1.892 0.112 0.249 -0.483 0.713
H23 -2.600 -1.540 -1.576 0.064 0.112 0.542

FC(F)C1=CCC[C@@H]1C1CC1:

Energy above the relaxed shape: 4.689 eV

atom x y z Fx Fy Fz
F1 -1.318 -3.108 0.630 -1.081 -4.381 3.840
C2 -0.926 -2.102 0.063 0.196 7.141 -8.089
F3 -0.135 -2.527 -1.088 -0.052 -0.154 1.007
C4 -0.065 -0.990 0.684 -0.913 -3.453 4.628
C5 0.246 -1.120 2.085 0.622 2.325 -6.184
C6 1.239 -0.059 2.434 -9.910 4.788 -1.036
C7 0.821 0.992 1.087 6.953 3.515 5.291
C8 0.465 0.240 -0.025 0.097 -5.065 -3.726
C9 -0.604 0.822 -0.901 -0.170 1.930 -0.568
C10 -0.781 0.448 -2.401 2.604 4.330 5.722
C11 -0.050 1.857 -1.858 -0.694 -3.892 -1.425
H12 -1.853 -1.634 -0.637 1.956 -0.751 2.330
H13 0.004 -1.958 2.616 -0.710 -1.932 1.442
H14 0.820 0.529 3.320 1.493 -0.831 -0.786
H15 2.134 -0.373 2.419 6.746 -1.823 0.269
H16 1.899 1.669 1.005 -3.080 -1.578 -0.236
H17 0.084 1.690 1.424 -0.550 0.197 0.305
H18 1.406 -0.135 -0.694 -2.100 0.966 1.350
H19 -1.491 1.212 -0.291 1.093 -0.859 -1.074
H20 -0.165 -0.263 -2.706 2.371 -2.927 -1.549
H21 -1.710 0.542 -2.696 -4.250 0.314 -1.821
H22 -0.639 2.648 -2.169 -0.697 1.671 -0.237
H23 0.973 1.773 -2.199 0.079 0.471 0.547

O/N=C(/Cc1ccccc1)C1CC1:

Energy above the relaxed shape: 2.877 eV

atom x y z Fx Fy Fz
O1 -0.422 -3.329 -1.881 3.247 0.043 -0.787
N2 0.736 -2.499 -1.248 -1.991 -1.466 -1.087
C3 0.235 -1.828 -0.297 1.313 1.369 1.145
C4 1.341 -0.905 0.343 -8.016 0.879 4.713
C5 0.996 0.543 0.122 1.661 -0.724 -2.218
C6 1.020 1.011 -1.182 -1.076 2.608 -0.120
C7 0.801 2.478 -1.425 0.912 -7.591 0.163
C8 0.622 3.175 -0.343 -1.092 8.293 -0.415
C9 0.688 2.765 0.951 -0.090 2.231 1.675
C10 0.891 1.464 1.119 0.268 -2.633 6.031
C11 -1.163 -1.840 0.142 -1.430 -1.015 0.599
C12 -1.668 -1.172 1.475 5.332 1.230 0.322
C13 -1.985 -0.583 0.218 -2.367 1.286 -2.495
H14 0.190 -3.772 -2.546 -1.505 0.623 1.108
H15 1.280 -1.059 1.508 0.203 0.025 -2.054
H16 2.191 -1.234 0.055 5.814 -1.682 -2.263
H17 1.031 0.283 -1.968 0.298 -0.036 -0.540
H18 0.681 2.757 -2.394 -0.117 1.241 -2.366
H19 0.443 4.370 -0.641 0.351 -2.984 1.398
H20 0.649 3.471 1.827 -0.119 -0.862 -1.254
H21 0.957 1.095 2.287 -0.097 0.662 -3.047
H22 -1.755 -2.756 -0.124 0.929 1.115 0.130
H23 -2.289 -1.743 2.048 -1.685 -1.089 1.278
H24 -0.789 -0.649 2.011 -1.751 -0.993 -0.523
H25 -1.528 0.362 -0.125 -0.287 -0.661 0.517
H26 -3.058 -0.687 -0.104 1.296 0.137 0.089